# Reaction thermochemistry, computed (isolated molecules, 298.15 K, ±3 kJ/mol)

reaction,type,ΔH (kJ/mol),ΔG (kJ/mol)
C#CC1CCC(c2ccccc2)CC1 + ClCl -> C#CC1CCC(c2ccccc2)C(Cl)C1 + Cl,chlorination of a saturated carbon,-132,-128
C#CC1CCC(c2ccccc2)CC1 + O[N+](=O)[O-] -> C#CC1CCC(c2ccccc2[N+](=O)[O-])CC1 + O,nitration of the aromatic ring with nitric acid,-117,-109
C#CC1CCC(c2ccccc2)CC1 + ClCl -> C#CC1CCC(c2cccc(Cl)c2)CC1 + Cl,chlorination of the aromatic ring,-125,-121
C#CC1CCC(c2ccccc2)CC1 + O[N+](=O)[O-] -> C#CC1CCC(c2ccc([N+](=O)[O-])cc2)CC1 + O,nitration of the aromatic ring with nitric acid,-131,-124
C#CC1CCCCC1 + ClCl -> C#CC1CCCC(Cl)C1 + Cl,chlorination of a saturated carbon,-133,-131
C#CC1CCCCC1 + C -> C#C + CC1CCCCC1,exchange of groups with methane,28,29
C#CC1CCCCC1 + [H][H] -> C=CC1CCCCC1,hydrogenation of the C#C bond to C=C,-167,-131
C#CC1CCCCC1 + ClCl -> C#CC1CCC(Cl)CC1 + Cl,chlorination of a saturated carbon,-135,-131
C#CCC1CCC(NC(C)=O)CC1 + O -> C#CCC1CCC(N)CC1 + CC(=O)O,hydrolysis of the C(=O)-N bond,24,19
C#CCC1CCC(NC(C)=O)CC1 + ClCl -> C#CCC1CCC(NC(=O)CCl)CC1 + Cl,chlorination of a saturated carbon,-115,-109
C#CCC1CCC(NC(C)=O)CC1 + C -> C#CC + CC(=O)NC1CCC(C)CC1,exchange of groups with methane,11,5
C#CCC1CCC(NC(C)=O)CC1 + [H][H] -> C=CCC1CCC(NC(C)=O)CC1,hydrogenation of the C#C bond to C=C,-154,-117